**Isomers (calculated, isolated molecules, 298.15 K)**

**C8H10O4 (±2 kJ/mol)**

| isomer | ΔH relative to the lowest isomer listed (kJ/mol) |
| --- | --- |
| CC(=O)OC/C=C/C(=O)CC=O | 67 |
| CC(=O)CC(=O)/C=C/CC(=O)O | 0 |
| COC(=O)CC(=C=O)CC(C)=O | 73 |
| O=C(O)[C@@H](CO)Cc1ccco1 | 12 |

**C14H16 (±1 kJ/mol)**

| isomer | ΔH relative to the lowest isomer listed (kJ/mol) |
| --- | --- |
| C#C[C@@H]1CCC[C@@H]1Cc1ccccc1 | 0 |
| C#C[C@@H]1CCC[C@H]1Cc1ccccc1 | 0 |

**C14H25N (±3 kJ/mol)**

| isomer | ΔH relative to the lowest isomer listed (kJ/mol) |
| --- | --- |
| C1CCC[C@@H]2[C@@H](CC1)[C@@H]1CCCCN[C@H]21 | 101 |
| C1C[C@@H]2CC[C@@H](CCC3CC3)[C@@H]2CCN1 | 123 |
| C1CC[C@@H]2CC[C@@H]3CCNCC[C@@]23CC1 | 46 |
| C=C(C(C)C)[C@@]12CCCC[C@H]1NCCC2 | 59 |
| C1CC[C@@H]2NCC[C@@H]3CCCC[C@]32CC1 | 0 |

**C13H14N4 (±1.1 kJ/mol)**

| isomer | ΔH relative to the lowest isomer listed (kJ/mol) |
| --- | --- |
| C(=N/c1ccc2ccnnc2n1)/C1CCCC1 | 7 |
| C(=N\c1ccc2ccnnc2n1)/C1CCCC1 | 0 |

**C7H11ClFNO2 (±0.9 kJ/mol)**

| isomer | ΔH relative to the lowest isomer listed (kJ/mol) |
| --- | --- |
| CC(=O)N[C@@H]1COC[C@](F)(Cl)C1 | 6 |
| CC(=O)N[C@@H]1COC[C@@](F)(Cl)C1 | 0 |

**C14H10N2O2 (±3 kJ/mol)**

| isomer | ΔH relative to the lowest isomer listed (kJ/mol) |
| --- | --- |
| COC(=O)c1ncccc1-c1ccc(C#N)cc1 | 66 |
| C#CC[C@@H]1C(=O)NC(=O)[C@H]1c1ccc(C#N)cc1 | 129 |
| O=[N+]([O-])c1ccc(C=C=Cc2ccncc2)cc1 | 446 |
| O=[N+]([O-])c1ccc(C#CCc2ccncc2)cc1 | 462 |
| N#Cc1ccc(-c2cccnc2CC(=O)O)cc1 | 0 |
| N#Cc1ccc(CC(=O)/N=C/c2ccco2)cc1 | 154 |
| O=[N+]([O-])c1cccc2cc(-c3ccccc3)[nH]c12 | 244 |
| N#Cc1ccc([C@@H](c2ccccc2)[N+](=O)[O-])cc1 | 318 |
| N#Cc1ccc([C@@H]2C(=O)N[C@@H]2c2ccco2)cc1 | 149 |
| O=[N+]([O-])c1ccc([C@@H]2C=C2c2ccncc2)cc1 | 523 |
| N#Cc1ccc([C@@](O)(C#N)Cc2ccco2)cc1 | 163 |
| O=[N+]([O-])c1ccc(-c2c[nH]c3ccccc23)cc1 | 262 |

**C11H17N3OS (±3 kJ/mol)**

| isomer | ΔH relative to the lowest isomer listed (kJ/mol) |
| --- | --- |
| OCC[C@@H]1CCC[C@H](/N=C/c2nncs2)C1 | 8 |
| c1nscc1CN[C@@]12CCC[C@@H]1NCOC2 | 0 |
| CC[C@@]12CCS[C@H](NCc3c[nH]cn3)[C@@H]1O2 | 15 |
| c1cc(O[C@@H]2CNC[C@@H]3NCNC[C@H]32)cs1 | 5 |

**C14H17NO (±1.1 kJ/mol)**

| isomer | ΔH relative to the lowest isomer listed (kJ/mol) |
| --- | --- |
| CC(C)(C)/C=C/OCc1ccc(C#N)cc1 | 0 |
| CC(C)(C)/C=C\OCc1ccc(C#N)cc1 | 7 |